Geometry and vibrations (computed, isolated molecules, Å, at the energy minimum):

CC(=O)N[C@@H]1N[C@@H]1c1ccc(C(F)(F)F)cc1, C11H11F3N2O:

Vibrational wavenumbers, cm⁻¹: 5, 22, 35, 48, 65, 79, 114, 143, 177, 234, 239, 300, 365, 388, 400, 411, 433, 434, 476, 507, 562, 587, 601, 608, 630, 644, 698, 741, 779, 813, 857, 860, 879, 922, 943, 982, 984, 997, 1016, 1038, 1056, 1063, 1090, 1126, 1129, 1169, 1174, 1202, 1206, 1225, 1239, 1259, 1289, 1332, 1340, 1358, 1400, 1412, 1438, 1455, 1479, 1494, 1531, 1564, 1626, 1670, 1748, 3056, 3136, 3151, 3158, 3180, 3193, 3198, 3212, 3214, 3546, 3646
Zero-point energy: 554.9 kJ/mol
Entropy at 298.15 K (vibrations below 60 cm^-1 counted as 60): 534.1 J/(mol K)
Rotational constants (GHz): 0.858, 0.261, 0.232

28
CC(=O)N[C@@H]1N[C@@H]1c1ccc(C(F)(F)F)cc1
H 1.2227 -0.4116 -3.3068
H -2.5424 1.7852 -1.9953
H -1.9589 -0.9767 0.6281
C -0.6843 0.7450 0.7491
N -1.0917 2.7809 -0.6809
C -0.1239 -1.4270 1.6429
F 2.9930 -2.3128 1.8545
C 1.4421 0.3999 1.8353
O -1.8285 -0.9263 -2.2191
F 2.7917 -1.2008 3.6830
H 0.3169 1.3704 -2.1976
F 1.5113 -2.8919 3.3024
C 2.0955 -1.8342 2.7317
C -1.6480 1.6086 0.0173
H -2.6281 1.7139 0.4662
H -0.3790 -2.4610 1.8213
N -0.6006 0.9617 -2.1778
C -1.6069 1.6738 -1.4662
H -1.7476 3.5508 -0.6752
H 0.1271 -1.7227 -3.7992
C -0.7664 -0.3683 -2.4310
C 1.1032 -0.9284 2.0677
C -1.0149 -0.5893 0.9861
H 0.8006 2.2649 0.9771
H 0.8341 -1.7288 -2.1867
H 2.3956 0.7803 2.1725
C 0.4391 -1.0887 -2.9744
C 0.5483 1.2332 1.1747

CC(=O)N[C@@H]1N[C@H]1c1ccc([N+](=O)[O-])cc1, C10H11N3O3:

Vibrational wavenumbers, cm⁻¹: 23, 39, 46, 52, 56, 57, 88, 161, 186, 252, 274, 339, 370, 384, 398, 417, 460, 511, 514, 537, 624, 631, 640, 674, 711, 760, 808, 858, 867, 884, 900, 914, 983, 989, 1012, 1018, 1034, 1036, 1060, 1064, 1118, 1128, 1133, 1184, 1196, 1225, 1261, 1273, 1299, 1321, 1342, 1365, 1387, 1406, 1435, 1470, 1480, 1493, 1533, 1540, 1584, 1651, 1653, 1741, 3059, 3141, 3153, 3155, 3159, 3185, 3185, 3235, 3235, 3511, 3654
Zero-point energy: 547.4 kJ/mol
Entropy at 298.15 K (vibrations below 60 cm^-1 counted as 60): 525.7 J/(mol K)
Rotational constants (GHz): 1.479, 0.218, 0.193

27
CC(=O)N[C@@H]1N[C@H]1c1ccc([N+](=O)[O-])cc1
C 1.2609 3.5264 -2.9930
H -1.4702 0.9262 -0.8701
N 0.5612 1.2307 -2.5906
H 2.3218 3.6762 -3.1832
H 0.7024 0.8232 1.1929
H -2.0557 -2.2201 -0.0098
O 1.4532 2.3994 -0.8881
H 0.7476 3.3828 -3.9409
H 0.1888 1.2200 -3.5229
H 1.2315 -0.4250 -1.4440
C -1.3969 -1.7980 0.7374
C 0.1501 -0.0776 1.4288
H 0.8806 4.4177 -2.5015
N -0.8349 -0.6923 -2.1207
C -0.4283 -1.8514 2.9131
C 0.2852 -0.6871 2.6674
C 1.1029 2.3581 -2.0557
C 0.3379 0.0952 -1.7643
O -0.9090 -3.5415 4.4061
C -0.6903 -0.6299 0.4590
C -0.8192 0.0611 -0.8514
H 0.9308 -0.2851 3.4317
H -0.6440 -1.6726 -1.9437
H -1.8038 -3.3274 2.2119
N -0.2846 -2.5073 4.2197
C -1.2688 -2.4224 1.9719
O 0.4507 -1.9794 5.0402

CC(=O)O[C@@H]1N[C@H]1C(N)=O, C5H8N2O3:

Vibrational wavenumbers, cm⁻¹: 36, 54, 79, 88, 110, 208, 256, 333, 408, 420, 437, 514, 552, 608, 640, 660, 750, 849, 893, 948, 980, 1017, 1051, 1062, 1074, 1108, 1130, 1166, 1255, 1271, 1306, 1315, 1406, 1414, 1476, 1482, 1487, 1636, 1766, 1802, 3068, 3143, 3178, 3185, 3187, 3477, 3589, 3719
Zero-point energy: 368.4 kJ/mol
Entropy at 298.15 K (vibrations below 60 cm^-1 counted as 60): 426.0 J/(mol K)
Rotational constants (GHz): 2.825, 0.808, 0.673

18
CC(=O)O[C@@H]1N[C@H]1C(N)=O
H 1.3836 0.3896 3.2796
O 0.2392 1.6496 0.6651
C -0.3471 -0.5759 -2.2731
H -0.0646 0.7392 -3.7798
H -1.7410 -0.3277 -0.0210
H 1.0761 2.1313 3.0425
H 0.9830 0.9629 -2.4355
H -0.1974 1.0510 3.6592
O -1.3427 -1.1220 -2.7118
H 1.2427 -0.7679 -0.7321
C 0.6508 1.1365 2.9832
O -0.2771 -0.3921 1.4664
C -0.7595 -0.7292 0.1917
H -1.1667 -2.4115 -0.8222
N 0.3576 0.3671 -2.9476
C 0.1972 0.8706 1.5815
N -0.4236 -2.0540 -0.2253
C 0.1895 -0.9175 -0.9211

CC(=O)O[C@@H]1N[C@@H]1CF, C5H8FNO2:

Vibrational wavenumbers, cm⁻¹: 53, 62, 76, 106, 148, 213, 302, 372, 442, 507, 572, 612, 660, 846, 864, 911, 959, 1001, 1023, 1046, 1066, 1073, 1076, 1159, 1210, 1236, 1267, 1271, 1293, 1380, 1409, 1434, 1481, 1488, 1507, 1518, 1816, 3067, 3076, 3143, 3143, 3164, 3184, 3198, 3545
Zero-point energy: 352.8 kJ/mol
Entropy at 298.15 K (vibrations below 60 cm^-1 counted as 60): 407.6 J/(mol K)
Rotational constants (GHz): 3.072, 0.948, 0.783

17
CC(=O)O[C@@H]1N[C@@H]1CF
H 2.0576 -1.6931 -1.4651
C -1.0040 0.1290 0.2299
O 0.1405 -0.6596 0.0598
C 1.3010 -2.3653 -1.0650
C 0.0177 -1.6135 -0.9003
H 1.1481 -3.1954 -1.7449
H -1.6423 1.8136 1.4614
N -1.0723 1.2994 -0.6113
H -2.0292 1.5085 -0.8650
H 0.5478 3.0706 1.0564
C -0.8333 1.4533 0.8388
H -1.9013 -0.4442 0.4073
O -0.9986 -1.7990 -1.5119
H 1.2786 1.5312 0.5397
H 1.6506 -2.7205 -0.0987
C 0.5227 1.9881 1.1724
F 0.8163 1.6969 2.4965

CC(=O)O[C@@H]1N[C@H]1CF, C5H8FNO2:

Vibrational wavenumbers, cm⁻¹: 61, 64, 87, 107, 138, 222, 270, 356, 396, 529, 609, 630, 667, 806, 886, 905, 971, 984, 1026, 1048, 1073, 1106, 1124, 1142, 1172, 1236, 1267, 1286, 1303, 1365, 1410, 1424, 1481, 1488, 1506, 1519, 1817, 3061, 3067, 3114, 3143, 3163, 3184, 3208, 3514
Zero-point energy: 352.5 kJ/mol
Entropy at 298.15 K (vibrations below 60 cm^-1 counted as 60): 406.7 J/(mol K)
Rotational constants (GHz): 4.537, 0.783, 0.737

17
CC(=O)O[C@@H]1N[C@H]1CF
C -0.0777 1.4682 0.6924
H -1.0245 -3.5930 -1.6558
H -1.5045 -2.0708 -2.4538
H 0.5764 3.2417 1.7052
H -2.2384 -2.5192 -0.9211
C -1.3186 -2.5615 -1.5014
F 2.1462 2.1961 1.0270
N 0.1023 0.2704 1.5315
H 0.9765 0.3247 2.0438
H 1.4199 0.0942 -0.1984
O 0.7567 -2.3336 -0.2989
C -0.2385 -1.8418 -0.7555
H -1.1160 1.7336 0.5391
O -0.5283 -0.5187 -0.6505
C 0.3939 0.2098 0.1149
H 0.8291 3.2607 -0.0566
C 0.8455 2.6392 0.8381